## Enthalpies of isomers, computed (gas phase, 298.15 K)

### C9H8N2O4S (±0.7 kcal/mol)

isomer,ΔH relative to the lowest isomer listed (kcal/mol)
CS(=O)(=O)c1ccc2nc(C(=O)O)[nH]c2c1,0.0
CS(=O)(=O)c1cccc2ncn(C(=O)O)c12,8.5
O=S(=O)(Nc1cnco1)c1cccc(O)c1,37.5
CS(=O)(=O)c1nc2ccc(C(=O)O)cc2[nH]1,3.8

### C11H18O3 (±0.2 kcal/mol)

isomer,ΔH relative to the lowest isomer listed (kcal/mol)
CC(=O)OC/C=C/C(=O)CC(C)(C)C,0.0
CC(=O)OC/C=C\C(=O)CC(C)(C)C,0.9

### C11H9NO3 (±0.2 kcal/mol)

isomer,ΔH relative to the lowest isomer listed (kcal/mol)
C=C/C=C(/C(=O)[N+](=O)[O-])c1ccccc1,0.0
C=C/C=C(\C(=O)[N+](=O)[O-])c1ccccc1,1.4

### C13H8N4O2 (±0.8 kcal/mol)

isomer,ΔH relative to the lowest isomer listed (kcal/mol)
O=C(Oc1cccc2nccnc12)c1cnccn1,7.3
O=C(NC#Cc1cnoc1)c1nccc2[nH]ccc12,59.3
O=C(Oc1ccccn1)c1ccnc2cncnc12,0.0

### C8H12O (±0.19 kcal/mol)

isomer,ΔH relative to the lowest isomer listed (kcal/mol)
CC#C[C@H]1O[C@H]1C(C)C,0.0
CC#C[C@H]1O[C@@H]1C(C)C,0.3

### C12H14ClNO (±0.2 kcal/mol)

isomer,ΔH relative to the lowest isomer listed (kcal/mol)
CN(C)/C=C\C(=O)Cc1ccc(Cl)cc1,4.7
CN(C)/C=C/C(=O)Cc1ccc(Cl)cc1,0.0